Calculated conformers (isolated molecules, atoms numbered as in the SMILES, hydrogens last, ±0.004 eV):

O=C(Nc1ccoc1)Nc1cc(NO)ccn1

conformer	shape	energy above the lowest (eV)
1	O1-C2-N3-C4 -1°; C2-N3-C4-C5 -180°; O1-C2-N9-C10 179°; C2-N9-C10-C11 -178°; C11-C12-N13-O14 -22°; hydrogen bond N3-H···N17 1.88 Å	0.000
2	O1-C2-N3-C4 0°; C2-N3-C4-C5 -179°; O1-C2-N9-C10 -179°; C2-N9-C10-C11 180°; C11-C12-N13-O14 159°; hydrogen bond N3-H···N17 1.89 Å	0.031
3	O1-C2-N3-C4 0°; C2-N3-C4-C5 1°; O1-C2-N9-C10 -180°; C2-N9-C10-C11 179°; C11-C12-N13-O14 21°; hydrogen bond N3-H···N17 1.87 Å	0.062
4	O1-C2-N3-C4 0°; C2-N3-C4-C5 0°; O1-C2-N9-C10 -179°; C2-N9-C10-C11 179°; C11-C12-N13-O14 159°; hydrogen bond N3-H···N17 1.87 Å	0.093
5	O1-C2-N3-C4 -1°; C2-N3-C4-C5 -178°; O1-C2-N9-C10 1°; C2-N9-C10-C11 2°; C11-C12-N13-O14 -158°	0.178

O=C(Nc1ccon1)Nc1ncnc(F)n1

conformer	shape	energy above the lowest (eV)
1	O1-C2-N3-C4 0°; C2-N3-C4-C5 1°; O1-C2-N9-C10 179°; C2-N9-C10-N11 1°; hydrogen bond N3-H···N11 1.91 Å	0.000
2	O1-C2-N3-C4 0°; C2-N3-C4-C5 180°; O1-C2-N9-C10 -180°; C2-N9-C10-N11 179°; hydrogen bond N3-H···N16 1.90 Å	0.258
3	O1-C2-N3-C4 180°; C2-N3-C4-C5 -180°; O1-C2-N9-C10 0°; C2-N9-C10-N11 -179°; hydrogen bond N9-H···N8 1.90 Å	0.323

O=C(Nc1ccon1)c1ccc(C(=O)Nc2nc[nH]n2)c(F)c1

conformer	shape	energy above the lowest (eV)
1	O1-C2-N3-C4 1°; C2-N3-C4-C5 2°; O1-C2-C9-C10 -162°; C11-C12-C13-O14 -5°; C12-C13-N15-C16 -178°	0.000
2	O1-C2-N3-C4 0°; C2-N3-C4-C5 -8°; O1-C2-C9-C10 155°; C11-C12-C13-O14 -43°; C12-C13-N15-C16 -14°	0.061
3	O1-C2-N3-C4 1°; C2-N3-C4-C5 2°; O1-C2-C9-C10 -159°; C11-C12-C13-O14 -44°; C12-C13-N15-C16 -15°	0.061
4	O1-C2-N3-C4 0°; C2-N3-C4-C5 -8°; O1-C2-C9-C10 156°; C11-C12-C13-O14 -1°; C12-C13-N15-C16 -180°	0.069
5	O1-C2-N3-C4 0°; C2-N3-C4-C5 7°; O1-C2-C9-C10 26°; C11-C12-C13-O14 2°; C12-C13-N15-C16 180°	0.093

O=C(Nc1ccsc1)[C@]1(S)C[C@H]2CCC[C@@H]2CO1

conformer	shape	energy above the lowest (eV)
1	O1-C2-N3-C4 -1°; C2-N3-C4-C5 -177°; O1-C2-C9-S10 101°; C2-C9-S10-H23 -171°; C2 on C9 axial; S10 on C9 equatorial; C13 on C12 equatorial; C15 on C16 equatorial	0.000
2	O1-C2-N3-C4 -3°; C2-N3-C4-C5 5°; O1-C2-C9-S10 92°; C2-C9-S10-H23 -54°; C2 on C9 axial; S10 on C9 equatorial; C13 on C12 equatorial; C15 on C16 equatorial	0.031
3	O1-C2-N3-C4 0°; C2-N3-C4-C5 175°; O1-C2-C9-S10 81°; C2-C9-S10-H23 58°	0.120
4	O1-C2-N3-C4 0°; C2-N3-C4-C5 -180°; O1-C2-C9-S10 -135°; C2-C9-S10-H23 56°; C2 on C9 axial; S10 on C9 equatorial; C13 on C12 equatorial; C15 on C16 equatorial	0.127